Relaxed molecules: computed positions (Å); atoms in no particular order

F1: at (-0.04, 3.00, 3.26)
C2: at (1.70, -0.39, -1.85)
C3: at (-0.62, -0.88, -0.93)
H4: at (2.55, -0.86, -2.35)
H5: at (1.31, 0.40, -2.49)
O6: at (-0.25, -0.27, 0.33)
H7: at (-0.06, -3.39, -1.63)
C8: at (-1.19, 0.34, 1.03)
C9: at (0.63, -1.40, -1.56)
C10: at (-0.54, 2.46, 2.13)
S11: at (-2.76, 0.47, 0.61)
C12: at (0.74, -2.69, -1.87)
C13: at (-0.61, 0.96, 2.27)
H14: at (-1.09, -0.11, -1.54)
H15: at (-1.35, -1.67, -0.73)
F16: at (0.30, 2.79, 1.12)
H17: at (-1.51, 2.92, 1.92)
H18: at (1.61, -3.08, -2.36)
H19: at (2.04, 0.08, -0.93)
H20: at (-1.25, 0.73, 3.12)
H21: at (0.39, 0.59, 2.45)

Bonds of each atom but hydrogen, with their lengths:
F1: C10 1.35
C2: H4 1.09, H5 1.09, C9 1.50, H19 1.09
C3: O6 1.45, C9 1.49, H14 1.09, H15 1.09
O6: C3 1.45, C8 1.32
C8: O6 1.32, S11 1.63, C13 1.50
C9: C2 1.50, C3 1.49, C12 1.33
C10: F1 1.35, C13 1.51, F16 1.35, H17 1.09
S11: C8 1.63
C12: H7 1.09, C9 1.33, H18 1.07
C13: C8 1.50, C10 1.51, H20 1.09, H21 1.08
F16: C10 1.35

Double bonds: C8=S11, C9=C12

SMILES: C=C(C)COC(=S)CC(F)F

Atoms in the order of the SMILES: C12, C9, C2, C3, O6, C8, S11, C13, C10, F1, F16

C1: at (-1.15, -0.09, -0.96)
O2: at (-0.48, -0.15, 2.01)
O3: at (1.78, 0.41, 2.37)
H4: at (-0.39, -0.54, 2.88)
C5: at (-0.30, 1.17, -0.88)
B6: at (0.68, 0.42, 1.59)
H7: at (-1.82, -0.06, -1.82)
C8: at (-0.31, -1.33, -1.03)
O9: at (0.84, -1.41, -0.68)
H10: at (-0.95, 2.02, -0.65)
O11: at (-1.00, -2.38, -1.51)
H12: at (-0.39, -3.14, -1.48)
H13: at (2.48, 0.90, 1.91)
O14: at (1.82, 1.79, -0.02)
H15: at (0.18, 1.39, -1.83)
H16: at (-1.77, -0.20, -0.07)
C17: at (0.79, 1.17, 0.17)

Bonds of each atom but hydrogen, with their lengths:
C1: C5 1.52, H7 1.09, C8 1.50, H16 1.09
O2: H4 0.96, B6 1.36
O3: B6 1.35, H13 0.97
C5: C1 1.52, H10 1.09, H15 1.09, C17 1.51
B6: O2 1.36, O3 1.35, C17 1.61
C8: C1 1.50, O9 1.20, O11 1.34
O9: C8 1.20
O11: C8 1.34, H12 0.97
O14: C17 1.22
C17: C5 1.51, B6 1.61, O14 1.22

Double bonds: C8=O9, O14=C17

SMILES: O=C(O)CCC(=O)B(O)O

Atoms in the order of the SMILES: O9, C8, O11, C1, C5, C17, O14, B6, O3, O2

H1: at (-0.14, 1.68, -5.11)
C2: at (0.66, 1.55, -4.39)
O3: at (1.03, -0.36, 1.86)
C4: at (1.23, 0.48, -0.81)
H5: at (-3.10, 0.15, 3.83)
H6: at (-3.51, -1.44, 3.18)
C7: at (1.45, 0.93, -2.19)
F8: at (2.21, 2.27, -6.00)
C9: at (0.01, -0.21, 1.20)
C10: at (-1.39, -1.02, 3.18)
C11: at (-0.93, -2.48, 3.18)
C12: at (2.75, 1.22, -2.60)
H13: at (-0.92, -2.88, 4.19)
H14: at (-0.61, 0.88, -2.82)
C15: at (-2.78, -0.89, 3.78)
C16: at (0.06, 0.23, -0.22)
H17: at (4.03, 1.90, -4.21)
H18: at (-1.62, -3.08, 2.58)
C19: at (-1.37, -0.44, 1.77)
C20: at (0.41, 1.10, -3.11)
H21: at (-1.87, 0.54, 1.75)
H22: at (-2.81, -1.30, 4.79)
H23: at (0.07, -2.58, 2.76)
H24: at (2.12, 0.34, -0.21)
H25: at (-0.89, 0.34, -0.73)
C26: at (1.96, 1.83, -4.76)
H27: at (3.57, 1.09, -1.90)
H28: at (-0.69, -0.44, 3.79)
C29: at (3.02, 1.67, -3.88)
H30: at (-1.93, -1.08, 1.08)

Bonds of each atom but hydrogen, with their lengths:
C2: H1 1.08, C20 1.38, C26 1.38
O3: C9 1.22
C4: C7 1.47, C16 1.33, H24 1.08
C7: C4 1.47, C12 1.39, C20 1.40
F8: C26 1.34
C9: O3 1.22, C16 1.49, C19 1.51
C10: C11 1.53, C15 1.52, C19 1.52, H28 1.09
C11: C10 1.53, H13 1.09, H18 1.09, H23 1.09
C12: C7 1.39, H27 1.09, C29 1.38
C15: H5 1.09, H6 1.09, C10 1.52, H22 1.09
C16: C4 1.33, C9 1.49, H25 1.08
C19: C9 1.51, C10 1.52, H21 1.10, H30 1.10
C20: C2 1.38, C7 1.40, H14 1.08
C26: C2 1.38, F8 1.34, C29 1.39
C29: C12 1.38, H17 1.09, C26 1.39

Double bonds: O3=C9, C4=C16
Aromatic bonds: C2:C20, C2:C26, C7:C12, C7:C20, C12:C29, C26:C29

SMILES: CC(C)CC(=O)/C=C/c1ccc(F)cc1

Atoms in the order of the SMILES: C11, C10, C15, C19, C9, O3, C16, C4, C7, C20, C2, C26, F8, C29, C12

N1: at (-0.95, 1.31, 3.67)
H2: at (-1.52, 1.71, 4.39)
H3: at (1.88, -1.29, -1.58)
H4: at (-0.60, 0.38, 3.81)
C5: at (0.22, -0.25, -0.72)
C6: at (0.82, -1.17, -1.77)
C7: at (-1.15, 1.73, 2.39)
H8: at (-0.85, -0.11, -0.87)
H9: at (1.02, -1.28, -3.93)
C10: at (0.43, -0.78, 0.67)
H11: at (-1.68, 2.66, 2.24)
O12: at (-0.06, -0.04, 1.72)
H13: at (1.04, 0.36, -3.29)
H14: at (0.65, 0.75, -0.77)
N15: at (-0.73, 1.16, 1.32)
H16: at (0.38, -2.16, -1.68)
O17: at (0.99, -1.81, 0.95)
C18: at (0.59, -0.62, -3.17)
H19: at (-0.48, -0.52, -3.39)

Bonds of each atom but hydrogen, with their lengths:
N1: H2 1.00, H4 1.00, C7 1.36
C5: C6 1.52, H8 1.09, C10 1.50, H14 1.09
C6: H3 1.08, C5 1.52, H16 1.09, C18 1.52
C7: N1 1.36, H11 1.08, N15 1.28
C10: C5 1.50, O12 1.37, O17 1.21
O12: C10 1.37, N15 1.43
N15: C7 1.28, O12 1.43
O17: C10 1.21
C18: C6 1.52, H9 1.09, H13 1.09, H19 1.10

Double bonds: C7=N15, C10=O17

SMILES: CCCC(=O)O/N=C\N

Atoms in the order of the SMILES: C18, C6, C5, C10, O17, O12, N15, C7, N1